Reaction thermochemistry, computed (isolated molecules, 298.15 K, ±0.03 eV)

| reaction | type | heat of reaction (eV) | ΔG (eV) | log10 K |
| --- | --- | --- | --- | --- |
| O=CC1CCCC1CCCl → C=CC1CCCC1C=O + Cl | reverse of the addition of hydrogen chloride to the C=C bond | 0.655 | 0.177 | -3.0 |
| CC(=O)NCNC(=O)OC(Cl)C(C)C + Cl → CC(=O)NCNC(=O)OCC(C)C + ClCl | reverse of the chlorination of a saturated carbon | 1.287 | 1.249 | -21.1 |
| CC(C)(C)C + CNCS → CC(C)(C)CNCS + C | reverse of the exchange of groups with methane | -0.174 | -0.145 | 2.5 |
| NC(=O)CC(=O)c1cc(Cl)cc([N+](=O)[O-])c1 + O → NC(=O)CC(=O)c1cccc(Cl)c1 + O[N+](=O)[O-] | reverse of the nitration of the aromatic ring with nitric acid | 1.178 | 1.115 | -18.8 |
| O=[N+]([O-])c1cc(O)ns1 + O → Oc1ccsn1 + O[N+](=O)[O-] | reverse of the nitration of the aromatic ring with nitric acid | 0.994 | 0.943 | -15.9 |
| COCOC(=O)C(O)C=O + [H][H] → COCOC(=O)C(O)CO | reverse of the loss of hydrogen from the alcohol | -0.947 | -0.558 | 9.4 |
| C#CC1CCCC(C(=O)O)N1 + CO → C#CC1CCCC(C(=O)OC)N1 + O | reverse of the hydrolysis of the C(=O)-O bond | -0.218 | -0.163 | 2.8 |
| Cc1cc(NO)cc(SC2CCCSC2Cl)c1S + Cl → Cc1cc(NO)cc(SC2CCCSC2)c1S + ClCl | reverse of the chlorination of a saturated carbon | 1.241 | 1.192 | -20.1 |